**Bond dissociation enthalpy by substituent (calculated, gas phase, 298.15 K, ±2 kJ/mol)**

| substituent | molecule | product | bond dissociation enthalpy (kJ/mol) |
| --- | --- | --- | --- |
| methylthio | CSc1cccc(C(=O)CC(C)=O)c1 | CSc1c[c]ccc1 + CC(=O)C[C]=O | 417.2 |
| bromo | CC(=O)CC(=O)c1cccc(Br)c1 | CC(=O)C[C]=O + Brc1c[c]ccc1 | 412.4 |
| formyl | CC(=O)CC(=O)c1cccc(C=O)c1 | CC(=O)C[C]=O + O=Cc1c[c]ccc1 | 413.6 |
| acetoxy | CC(=O)CC(=O)c1cccc(OC(C)=O)c1 | CC(=O)C[C]=O + CC(=O)Oc1c[c]ccc1 | 416.0 |
| trifluoromethyl | CC(=O)CC(=O)c1cccc(C(F)(F)F)c1 | CC(=O)C[C]=O + FC(F)(F)c1c[c]ccc1 | 413.4 |
| chloro | CC(=O)CC(=O)c1cccc(Cl)c1 | CC(=O)C[C]=O + Clc1c[c]ccc1 | 412.6 |
| vinyl | C=Cc1cccc(C(=O)CC(C)=O)c1 | C=Cc1c[c]ccc1 + CC(=O)C[C]=O | 416.3 |
| hydroxy | CC(=O)CC(=O)c1cccc(O)c1 | CC(=O)C[C]=O + Oc1c[c]ccc1 | 415.7 |

| substituent | molecule | product | bond dissociation enthalpy (kJ/mol) |
| --- | --- | --- | --- |
| 4-methoxyphenyl | COc1ccc(CP(C)(C)=O)cc1 | [CH2]P(C)(=O)Cc1ccc(OC)cc1 + [H] | 430.2 |
| formyl | CP(C)(=O)CC=O | [CH2]P(C)(=O)CC=O + [H] | 431.0 |
| chloromethyl | CP(C)(=O)CCCl | [CH2]P(C)(=O)CCCl + [H] | 430.8 |
| methylthio | CSCP(C)(C)=O | [CH2]P(C)(=O)CSC + [H] | 429.7 |
| cyano | CP(C)(=O)CC#N | [CH2]P(C)(=O)CC#N + [H] | 431.9 |
| vinyl | C=CCP(C)(C)=O | [CH2]P(C)(=O)CC=C + [H] | 430.7 |
| dihydroxyboryl | CP(C)(=O)CB(O)O | [CH2]P(C)(=O)CB(O)O + [H] | 432.1 |
| oxiranyl | CP(C)(=O)CC1CO1 | [CH2]P(C)(=O)CC1CO1 + [H] | 430.7 |

| substituent | molecule | product | bond dissociation enthalpy (kJ/mol) |
| --- | --- | --- | --- |
| 2-thienyl | CCC(Cc1cccs1)(OC)OC | CC[C](OC)OC + [CH2]c1cccs1 | 309.5 |
| acetyl | CCC(CC(C)=O)(OC)OC | CC[C](OC)OC + [CH2]C(C)=O | 340.5 |
| H | CCC(C)(OC)OC | CC[C](OC)OC + [CH3] | 369.0 |
| phenyl | CCC(Cc1ccccc1)(OC)OC | CC[C](OC)OC + [CH2]c1ccccc1 | 316.6 |
| 2-oxopropyl | CCC(CCC(C)=O)(OC)OC | CC[C](OC)OC + [CH2]CC(C)=O | 367.3 |
| oxiranyl | CCC(CC1CO1)(OC)OC | CC[C](OC)OC + [CH2]C1CO1 | 360.2 |
| dihydroxyboryl | CCC(CB(O)O)(OC)OC | CC[C](OC)OC + [CH2]B(O)O | 361.6 |
| 2-hydroxyethyl | CCC(CCCO)(OC)OC | CC[C](OC)OC + [CH2]CCO | 366.9 |